Bonds broken and formed (computed, gas phase, 298.15 K, bond dissociation enthalpies in kJ/mol, ±2 kJ/mol)

CC(=O)OC(N)C(=O)OCC(C)C + [H][H] -> CCC + COC(=O)C(N)OC(C)=O
Broken: C-C in CC(=O)OC(N)C(=O)OCC(C)C 376.1, H-H in [H][H] 435.4
Formed: C-H in CCC 411.8, C-H in COC(=O)C(N)OC(C)=O 418.4
ΔH = 811.5 - 830.2 = -18.7 kJ/mol